# Heats of reaction, computed (gas phase, 298.15 K, ±0.5 kcal/mol)

reaction: type; ΔH (kcal/mol); Gibbs energy of reaction (kcal/mol)
CC(C)S(C)=O + CC=O (acetaldehyde) ⇌ CC(CC=O)S(C)=O + C (methane): reverse of the exchange of groups with methane; -2.6; -0.3
CCC (propane) + C[N+](=O)[O-] (nitromethane) ⇌ CCC[N+](=O)[O-] + C (methane): reverse of the exchange of groups with methane; -5.3; -3.2